Effects of one substituent (calculated, gas phase, 298.15 K, ±0.5 kcal/mol)

**Bond dissociation enthalpy**

substituent,molecule,product,bond dissociation enthalpy (kcal/mol)
acetyl,CC(=O)NCOC(=O)C(O)C(C)=O,CC(=O)NC[O] + CC(=O)C(O)[C]=O,99.4
carboxy,CC(=O)NCOC(=O)C(O)C(=O)O,CC(=O)NC[O] + O=[C]C(O)C(=O)O,101.0
methylthio,CSC(O)C(=O)OCNC(C)=O,CSC(O)[C]=O + CC(=O)NC[O],101.0
aminomethyl,CC(=O)NCOC(=O)C(O)CN,CC(=O)NC[O] + NCC(O)[C]=O,101.2
mercapto,CC(=O)NCOC(=O)C(O)S,CC(=O)NC[O] + O=[C]C(O)S,101.3
amino,CC(=O)NCOC(=O)C(N)O,CC(=O)NC[O] + NC(O)[C]=O,101.3
dimethylamino,CC(=O)NCOC(=O)C(O)N(C)C,CC(=O)NC[O] + CN(C)C(O)[C]=O,101.4
methoxycarbonyl,COC(=O)C(O)C(=O)OCNC(C)=O,COC(=O)C(O)[C]=O + CC(=O)NC[O],102.0
methyl,CC(=O)NCOC(=O)C(C)O,CC(=O)NC[O] + CC(O)[C]=O,102.1
ethyl,CCC(O)C(=O)OCNC(C)=O,CCC(O)[C]=O + CC(=O)NC[O],102.2
acetoxy,CC(=O)NCOC(=O)C(O)OC(C)=O,CC(=O)NC[O] + CC(=O)OC(O)[C]=O,102.3
acetamido,CC(=O)NCOC(=O)C(O)NC(C)=O,CC(=O)NC[O] + CC(=O)NC(O)[C]=O,102.6
carbamoyl,CC(=O)NCOC(=O)C(O)C(N)=O,CC(=O)NC[O] + NC(=O)C(O)[C]=O,102.7
methoxy,COC(O)C(=O)OCNC(C)=O,COC(O)[C]=O + CC(=O)NC[O],102.8
bromo,CC(=O)NCOC(=O)C(O)Br,CC(=O)NC[O] + O=[C]C(O)Br,102.9
chloro,CC(=O)NCOC(=O)C(O)Cl,CC(=O)NC[O] + O=[C]C(O)Cl,103.1
benzyl,CC(=O)NCOC(=O)C(O)Cc1ccccc1,CC(=O)NC[O] + O=[C]C(O)Cc1ccccc1,103.1
hydroxymethyl,CC(=O)NCOC(=O)C(O)CO,CC(=O)NC[O] + O=[C]C(O)CO,103.2
phenyl,CC(=O)NCOC(=O)C(O)c1ccccc1,CC(=O)NC[O] + O=[C]C(O)c1ccccc1,104.1
methylsulfonyl,CC(=O)NCOC(=O)C(O)S(C)(=O)=O,CC(=O)NC[O] + CS(=O)(=O)C(O)[C]=O,104.2

substituent,molecule,product,bond dissociation enthalpy (kcal/mol)
dihydroxyboryl,COCC(N=O)B(O)O,COC[C](N=O)B(O)O + [H],65.0
2-furyl,COCC(N=O)c1ccco1,COC[C](N=O)c1ccco1 + [H],67.0
4-aminophenyl,COCC(N=O)c1ccc(N)cc1,COC[C](N=O)c1ccc(N)cc1 + [H],67.3
dimethylphosphino,COCC(N=O)P(C)C,COC[C](N=O)P(C)C + [H],68.0
carboxymethyl,COCC(CC(=O)O)N=O,COC[C](CC(=O)O)N=O + [H],68.2
cyanomethyl,COCC(CC#N)N=O,COC[C](CC#N)N=O + [H],68.9
H,COCCN=O,COC[CH]N=O + [H],69.9
nitro,COCC(N=O)[N+](=O)[O-],COC[C](N=O)[N+](=O)[O-] + [H],71.1

**Proton affinity**

substituent,molecule,product,proton affinity (kcal/mol)
nitro,CC(=O)OCS(=O)(=O)NC[N+](=O)[O-],CC(=O)OCS(=O)(=[OH+])NC[N+](=O)[O-],185.7
cyano,CC(=O)OCS(=O)(=O)NCC#N,CC(=O)OCS(=O)(=[OH+])NCC#N,191.2
fluoro,CC(=O)OCS(=O)(=O)NCF,CC(=O)OCS(=O)(=[OH+])NCF,193.5
chloro,CC(=O)OCS(=O)(=O)NCCl,CC(=O)OCS(=O)(=[OH+])NCCl,196.4
mercapto,CC(=O)OCS(=O)(=O)NCS,CC(=O)OCS(=O)(=[OH+])NCS,197.9
methylthio,CSCNS(=O)(=O)COC(C)=O,CSCNS(=O)(=[OH+])COC(C)=O,198.4
H,CNS(=O)(=O)COC(C)=O,CNS(=O)(=[OH+])COC(C)=O,198.7
acetoxy,CC(=O)OCNS(=O)(=O)COC(C)=O,CC(=O)OCNS(=O)(=[OH+])COC(C)=O,199.9
methoxy,COCNS(=O)(=O)COC(C)=O,COCNS(=O)(=[OH+])COC(C)=O,200.2
acetyl,CC(=O)CNS(=O)(=O)COC(C)=O,CC(=O)CNS(=O)(=[OH+])COC(C)=O,200.4
ethyl,CCCNS(=O)(=O)COC(C)=O,CCCNS(=O)(=[OH+])COC(C)=O,200.6
phenyl,CC(=O)OCS(=O)(=O)NCc1ccccc1,CC(=O)OCS(=O)(=[OH+])NCc1ccccc1,200.8
vinyl,C=CCNS(=O)(=O)COC(C)=O,C=CCNS(=O)(=[OH+])COC(C)=O,200.8
isopropyl,CC(=O)OCS(=O)(=O)NCC(C)C,CC(=O)OCS(=O)(=[OH+])NCC(C)C,201.0
methylsulfonyl,CC(=O)OCS(=O)(=O)NCS(C)(=O)=O,CC(=O)OCS(=O)(=[OH+])NCS(C)(=O)=O,201.7
carboxy,CC(=O)OCS(=O)(=O)NCC(=O)O,CC(=O)OCS(=O)(=[OH+])NCC(=O)O,201.8
tert-butyl,CC(=O)OCS(=O)(=O)NCC(C)(C)C,CC(=O)OCS(=O)(=[OH+])NCC(C)(C)C,201.8
methoxycarbonyl,COC(=O)CNS(=O)(=O)COC(C)=O,COC(=O)CNS(=O)(=[OH+])COC(C)=O,202.3
hydroxymethyl,CC(=O)OCS(=O)(=O)NCCO,CC(=O)OCS(=O)(=[OH+])NCCO,203.8
benzyl,CC(=O)OCS(=O)(=O)NCCc1ccccc1,CC(=O)OCS(=O)(=[OH+])NCCc1ccccc1,206.0